Computed conformers (gas phase, atoms numbered as in the SMILES, hydrogens last, machine-learned potential, ±0.004 eV)

CO/C=C\OCC(C)(C)C

{"conformer": "1", "shape": "C1-O2-C3-C4 -12°; C3-C4-O5-C6 145°; C4-O5-C6-C7 175°; O5-C6-C7-C8 -61°", "relative_energy_ev": 0.000}
{"conformer": "2", "shape": "C1-O2-C3-C4 -155°; C3-C4-O5-C6 160°; C4-O5-C6-C7 176°; O5-C6-C7-C8 -61°", "relative_energy_ev": 0.019}
{"conformer": "3", "shape": "C1-O2-C3-C4 -167°; C3-C4-O5-C6 -163°; C4-O5-C6-C7 -177°; O5-C6-C7-C8 -60°", "relative_energy_ev": 0.020}
{"conformer": "4", "shape": "C1-O2-C3-C4 147°; C3-C4-O5-C6 -5°; C4-O5-C6-C7 -178°; O5-C6-C7-C8 -179°", "relative_energy_ev": 0.021}
{"conformer": "5", "shape": "C1-O2-C3-C4 -160°; C3-C4-O5-C6 150°; C4-O5-C6-C7 -101°; O5-C6-C7-C8 180°", "relative_energy_ev": 0.049}

CO/C=C/OCC(C)C

{"conformer": "1", "shape": "C1-O2-C3-C4 0°; C3-C4-O5-C6 0°; C4-O5-C6-C7 -180°; O5-C6-C7-C8 -175°", "relative_energy_ev": 0.000}
{"conformer": "2", "shape": "C1-O2-C3-C4 0°; C3-C4-O5-C6 0°; C4-O5-C6-C7 -180°; O5-C6-C7-C8 62°", "relative_energy_ev": 0.015}
{"conformer": "3", "shape": "C1-O2-C3-C4 3°; C3-C4-O5-C6 134°; C4-O5-C6-C7 174°; O5-C6-C7-C8 -62°", "relative_energy_ev": 0.032}
{"conformer": "4", "shape": "C1-O2-C3-C4 3°; C3-C4-O5-C6 140°; C4-O5-C6-C7 -69°; O5-C6-C7-C8 -57°", "relative_energy_ev": 0.035}
{"conformer": "5", "shape": "C1-O2-C3-C4 134°; C3-C4-O5-C6 2°; C4-O5-C6-C7 179°; O5-C6-C7-C8 175°", "relative_energy_ev": 0.038}

CO/C=C\OCC(N)=O

{"conformer": "1", "shape": "C1-O2-C3-C4 -163°; C3-C4-O5-C6 -130°; C4-O5-C6-C7 84°; O5-C6-C7-N8 9°; C6-C7-N8-H17 -179°", "relative_energy_ev": 0.000}
{"conformer": "2", "shape": "C1-O2-C3-C4 139°; C3-C4-O5-C6 13°; C4-O5-C6-C7 -81°; O5-C6-C7-N8 -10°; C6-C7-N8-H17 -173°", "relative_energy_ev": 0.047}
{"conformer": "3", "shape": "C1-O2-C3-C4 140°; C3-C4-O5-C6 -32°; C4-O5-C6-C7 93°; O5-C6-C7-N8 19°; C6-C7-N8-H17 -173°", "relative_energy_ev": 0.051}
{"conformer": "4", "shape": "C1-O2-C3-C4 170°; C3-C4-O5-C6 -159°; C4-O5-C6-C7 -178°; O5-C6-C7-N8 -2°; C6-C7-N8-H17 -179°", "relative_energy_ev": 0.057}
{"conformer": "5", "shape": "C1-O2-C3-C4 153°; C3-C4-O5-C6 -27°; C4-O5-C6-C7 -165°; O5-C6-C7-N8 3°; C6-C7-N8-H17 -3°", "relative_energy_ev": 0.068}

CO/C=C/OCC1CCC1

{"conformer": "1", "shape": "C1-O2-C3-C4 0°; C3-C4-O5-C6 -1°; C4-O5-C6-C7 -179°; O5-C6-C7-C8 69°", "relative_energy_ev": 0.000}
{"conformer": "2", "shape": "C1-O2-C3-C4 0°; C3-C4-O5-C6 0°; C4-O5-C6-C7 180°; O5-C6-C7-C8 169°", "relative_energy_ev": 0.015}
{"conformer": "3", "shape": "C1-O2-C3-C4 3°; C3-C4-O5-C6 135°; C4-O5-C6-C7 177°; O5-C6-C7-C8 -52°", "relative_energy_ev": 0.025}
{"conformer": "4", "shape": "C1-O2-C3-C4 134°; C3-C4-O5-C6 2°; C4-O5-C6-C7 -179°; O5-C6-C7-C8 53°", "relative_energy_ev": 0.032}
{"conformer": "5", "shape": "C1-O2-C3-C4 3°; C3-C4-O5-C6 133°; C4-O5-C6-C7 177°; O5-C6-C7-C8 71°", "relative_energy_ev": 0.034}